**Bond dissociation enthalpy by substituent, computed (isolated molecules, 298.15 K, ±2 kJ/mol)**

| substituent | molecule | product | bond dissociation enthalpy (kJ/mol) |
| --- | --- | --- | --- |
| 4-cyanophenyl | CC(C)C(CO)Cc1ccc(C#N)cc1 | CC(C)C(C[O])Cc1ccc(C#N)cc1 + [H] | 434 |
| 4-methylphenyl | Cc1ccc(CC(CO)C(C)C)cc1 | Cc1ccc(CC(C[O])C(C)C)cc1 + [H] | 435 |
| H | CC(C)C(C)CO | CC(C)C(C)C[O] + [H] | 436 |
| 2-thienyl | CC(C)C(CO)Cc1cccs1 | CC(C)C(C[O])Cc1cccs1 + [H] | 437 |
| fluoro | CC(C)C(CO)CF | CC(C)C(C[O])CF + [H] | 439 |
| dimethylphosphino | CC(C)C(CO)CP(C)C | CC(C)C(C[O])CP(C)C + [H] | 442 |
| dimethylamino | CC(C)C(CO)CN(C)C | CC(C)C(C[O])CN(C)C + [H] | 447 |
| acetoxy | CC(=O)OCC(CO)C(C)C | CC(=O)OCC(C[O])C(C)C + [H] | 449 |
| acetamido | CC(=O)NCC(CO)C(C)C | CC(=O)NCC(C[O])C(C)C + [H] | 451 |

| substituent | molecule | product | bond dissociation enthalpy (kJ/mol) |
| --- | --- | --- | --- |
| vinyl | C=CC(C#N)CCN | C=C[CH]C#N + [CH2]CN | 301 |
| ethynyl | C#CC(C#N)CCN | C#C[CH]C#N + [CH2]CN | 314 |
| amino | N#CC(N)CCN | N#C[CH]N + [CH2]CN | 318 |
| acetyl | CC(=O)C(C#N)CCN | CC(=O)[CH]C#N + [CH2]CN | 340 |
| methyl | CC(C#N)CCN | C[CH]C#N + [CH2]CN | 346 |
| 2-hydroxyethyl | N#CC(CCN)CCO | N#C[CH]CCO + [CH2]CN | 348 |
| hydroxy | N#CC(O)CCN | N#C[CH]O + [CH2]CN | 348 |
| H | N#CCCCN | [CH2]C#N + [CH2]CN | 354 |

| substituent | molecule | product | bond dissociation enthalpy (kJ/mol) |
| --- | --- | --- | --- |
| dimethylamino | CN(C)Cc1cccc([N+](=O)[O-])c1 | CN(C)Cc1c[c]cc([N+](=O)[O-])c1 + [H] | 474 |
| allyl | C=CCCc1cccc([N+](=O)[O-])c1 | C=CCCc1c[c]cc([N+](=O)[O-])c1 + [H] | 474 |
| aminomethyl | NCCc1cccc([N+](=O)[O-])c1 | NCCc1c[c]cc([N+](=O)[O-])c1 + [H] | 474 |
| H | Cc1cccc([N+](=O)[O-])c1 | Cc1c[c]cc([N+](=O)[O-])c1 + [H] | 474 |
| hydroxy | O=[N+]([O-])c1cccc(CO)c1 | O=[N+]([O-])c1c[c]cc(CO)c1 + [H] | 474 |
| amino | NCc1cccc([N+](=O)[O-])c1 | NCc1c[c]cc([N+](=O)[O-])c1 + [H] | 474 |
| propargyl | C#CCCc1cccc([N+](=O)[O-])c1 | C#CCCc1c[c]cc([N+](=O)[O-])c1 + [H] | 474 |
| hydroxymethyl | O=[N+]([O-])c1cccc(CCO)c1 | O=[N+]([O-])c1c[c]cc(CCO)c1 + [H] | 475 |
| phenoxy | O=[N+]([O-])c1cccc(COc2ccccc2)c1 | O=[N+]([O-])c1c[c]cc(COc2ccccc2)c1 + [H] | 475 |
| chloromethyl | O=[N+]([O-])c1cccc(CCCl)c1 | O=[N+]([O-])c1c[c]cc(CCCl)c1 + [H] | 475 |
| cyanomethyl | N#CCCc1cccc([N+](=O)[O-])c1 | N#CCCc1c[c]cc([N+](=O)[O-])c1 + [H] | 476 |
| nitro | O=[N+]([O-])Cc1cccc([N+](=O)[O-])c1 | O=[N+]([O-])Cc1c[c]cc([N+](=O)[O-])c1 + [H] | 477 |